Calculated tautomeric equilibria (gas phase, 298.15 K, ±1.2 to 4 kJ/mol):

tautomer A: tautomer B, ΔH (A to B) (kJ/mol), ΔG (A to B) (kJ/mol)
- C#CC1(C(=N)O)C(NS(=O)(=O)C2CC2)C1(Br)B(O)O[Si](C)(C)C: C#CC1(C(N)=O)C(NS(=O)(=O)C2CC2)C1(Br)B(O)O[Si](C)(C)C, -61, -64
- C=C(O)OCC(C)(C)C(C)(C)C: CC(=O)OCC(C)(C)C(C)(C)C, -107, -110
- CCCNC(=O)C=C(O)OO: CCCNC(=O)CC(=O)OO, -56, -56
- CCCN=C(O)C=C(O)OO: CCCNC(=O)CC(=O)OO, -120, -121
- CCCNC(O)=CC(=O)OO: CCCNC(=O)CC(=O)OO, -30, -31
- CCCN=C(O)CC(=O)OO: CCCNC(=O)CC(=O)OO, -61, -62
- OC1=CC(Cl)CC=C1: O=C1C=CCC(Cl)C1, -44, -44
- O=C1CC=CC(Cl)C1: O=C1C=CCC(Cl)C1, -17, -16
- OC1=CC=CC(Cl)C1: O=C1C=CCC(Cl)C1, -41, -41
- OC1=CC(Cl)C=CC1: O=C1C=CCC(Cl)C1, -44, -43
- COC(N)=CC(N)=O: COC(=N)CC(N)=O, 0, -2
- COC(N)=CC(=N)O: COC(=N)CC(N)=O, -61, -64
- COC(=N)CC(=N)O: COC(=N)CC(N)=O, -53, -53
- COC(=N)C=C(N)O: COC(=N)CC(N)=O, -60, -62
- CC(=O)C=CNCC(F)(F)F: CC(=O)CC=NCC(F)(F)F, 30, 27
- CC(O)=CC=NCC(F)(F)F: CC(=O)CC=NCC(F)(F)F, 15, 8
- C=C(O)CC=NCC(F)(F)F: CC(=O)CC=NCC(F)(F)F, -45, -50
- C=C(O)C=CNCC(F)(F)F: CC(=O)CC=NCC(F)(F)F, -47, -52
- O=NCB(O)O: ON=CB(O)O, -66, -66
- NC(O)=C[SiH2]c1ccco1: NC(=O)C[SiH2]c1ccco1, -80, -81
- N=C(O)C[SiH2]c1ccco1: NC(=O)C[SiH2]c1ccco1, -52, -52